Calculated positions (bohr), relaxed molecules. Atoms in the order of the SMILES, hydrogens last

**C=C[C@H](CC#N)O/C=C\[S@@](C)=O**

Bonds of each atom but hydrogen, with their lengths:
C1: C2 2.515, H13 2.046, H14 2.040
C2: C1 2.515, C3 2.826, H15 2.050
C3: C2 2.826, C4 2.883, O7 2.696, H16 2.067
C4: C3 2.883, C5 2.764, H17 2.055, H18 2.059
C5: C4 2.764, N6 2.182
N6: C5 2.182
O7: C3 2.696, C8 2.568
C8: O7 2.568, C9 2.514, H19 2.047
C9: C8 2.514, S10 3.361, H20 2.042
S10: C9 3.361, C11 3.399, O12 2.799
C11: S10 3.399, H21 2.058, H22 2.055, H23 2.053
O12: S10 2.799

Double bonds: C1=C2, C8=C9, S10=O12
Triple bond: C5#N6

Angles: C1–C2–C3 123°, C2–C3–C4 111°, C2–C3–O7 111°, C4–C3–O7 105°, C3–C4–C5 111°, C4–C5–N6 179°, C3–O7–C8 116°, O7–C8–C9 120°, C8–C9–S10 123°, C9–S10–C11 97°, C9–S10–O12 106°, C11–S10–O12 107°

23
C=C[C@H](CC#N)O/C=C\[S@@](C)=O
C 5.365 2.147 -3.319
C 3.063 2.619 -2.423
C 1.002 0.686 -2.358
C -1.248 1.486 -3.973
C -3.273 -0.392 -3.854
N -4.837 -1.909 -3.732
O 0.004 0.404 0.131
C 1.535 -0.790 1.812
C 0.758 -1.203 4.167
S -2.177 -0.074 5.354
C -4.130 -2.436 3.885
O -2.153 -0.616 8.100
H 5.859 0.301 -4.049
H 6.808 3.589 -3.356
H 2.579 4.466 -1.677
H 1.716 -1.138 -3.019
H -0.652 1.729 -5.925
H -1.970 3.288 -3.287
H 3.366 -1.390 1.121
H 1.927 -2.155 5.544
H -3.975 -2.259 1.840
H -3.510 -4.286 4.530
H -6.056 -2.066 4.492

**CC(=O)[C@H](Nc1ccc(F)cc1)C(=O)O**

Bonds of each atom but hydrogen, with their lengths:
C1: C2 2.828, H16 2.051, H17 2.059, H18 2.054
C2: C1 2.828, O3 2.287, C4 2.909
O3: C2 2.287
C4: C2 2.909, N5 2.725, C13 2.904, H19 2.070
N5: C4 2.725, C6 2.666, H20 1.916
C6: N5 2.666, C7 2.639, C12 2.637
C7: C6 2.639, C8 2.622, H21 2.044
C8: C7 2.622, C9 2.614, H22 2.038
C9: C8 2.614, F10 2.541, C11 2.609
F10: C9 2.541
C11: C9 2.609, C12 2.628, H23 2.040
C12: C6 2.637, C11 2.628, H24 2.043
C13: C4 2.904, O14 2.267, O15 2.515
O14: C13 2.267
O15: C13 2.515, H25 1.847

Double bonds: C2=O3, C13=O14
Aromatic bonds: C6:C7, C6:C12, C7:C8, C8:C9, C9:C11, C11:C12

Angles: C1–C2–O3 123°, C1–C2–C4 118°, O3–C2–C4 119°, C2–C4–N5 109°, C2–C4–C13 110°, N5–C4–C13 112°, C4–N5–C6 118°, N5–C6–C7 119°, N5–C6–C12 121°, C7–C6–C12 119°, C6–C7–C8 121°, C7–C8–C9 119°, C8–C9–F10 119°, C8–C9–C11 122°, F10–C9–C11 119°, C9–C11–C12 119°, C6–C12–C11 120°, C4–C13–O14 123°, C4–C13–O15 114°, O14–C13–O15 123°

25
CC(=O)[C@H](Nc1ccc(F)cc1)C(=O)O
C -5.835 -3.921 1.402
C -4.100 -1.793 2.081
O -4.014 -0.858 4.166
C -2.294 -0.812 0.022
N -0.735 1.169 1.057
C 1.835 1.251 0.353
C 3.633 2.085 2.095
C 6.162 2.264 1.426
C 6.874 1.595 -0.999
F 9.325 1.753 -1.650
C 5.140 0.767 -2.764
C 2.607 0.602 -2.083
C -3.812 0.107 -2.277
O -4.890 -1.306 -3.685
O -3.831 2.608 -2.540
H -6.947 -4.432 3.048
H -4.727 -5.535 0.763
H -7.046 -3.384 -0.168
H -1.190 -2.434 -0.637
H -1.015 1.278 2.949
H 3.047 2.586 3.988
H 7.569 2.895 2.759
H 5.761 0.271 -4.643
H 1.246 -0.010 -3.478
H -2.755 3.256 -1.186